Electron affinities of radicals, calculated (gas phase, 298.15 K, ±3 kJ/mol):

radical: anion | electron affinity (kJ/mol)
CC(=O)N(B(O)O)C1(P(C)C)NCCC2(S(C)(=O)=O)C[N]CNC12: CC(=O)N(B(O)O)C1(P(C)C)NCCC2(S(C)(=O)=O)C[N-]CNC12 | 160
[CH2]C(=O)N(B(O)O)C1(P(C)C)NCCC2(S(C)(=O)=O)CNCNC12: [CH2-]C(=O)N(B(O)O)C1(P(C)C)NCCC2(S(C)(=O)=O)CNCNC12 | 247
[CH2]S(=O)(=O)C12CCNC(N(B(O)O)C(C)=O)(P(C)C)C1NCNC2: [CH2-]S(=O)(=O)C12CCNC(N(B(O)O)C(C)=O)(P(C)C)C1NCNC2 | 279
CC(=O)N(B([O])O)C1(P(C)C)NCCC2(S(C)(=O)=O)CNCNC12: CC(=O)N(B([O-])O)C1(P(C)C)NCCC2(S(C)(=O)=O)CNCNC12 | 363